Effects of one substituent, calculated (gas phase, 298.15 K, machine-learned potential, ±0.5 kcal/mol)

Bond dissociation enthalpy

substituent: molecule | product | bond dissociation enthalpy (kcal/mol)
- methoxycarbonyl: COC(=O)CCCCC(F)(F)F | [CH2]CCC(=O)OC + [CH2]C(F)(F)F | 93.5
- H: CCCCC(F)(F)F | [CH2]CC + [CH2]C(F)(F)F | 93.1
- ethynyl: C#CCCCCC(F)(F)F | C#CCC[CH2] + [CH2]C(F)(F)F | 93.1
- hydroxymethyl: OCCCCCC(F)(F)F | [CH2]CCCO + [CH2]C(F)(F)F | 93.4
- methylsulfonyl: CS(=O)(=O)CCCCC(F)(F)F | [CH2]CCS(C)(=O)=O + [CH2]C(F)(F)F | 93.1
- acetyl: CC(=O)CCCCC(F)(F)F | [CH2]CCC(C)=O + [CH2]C(F)(F)F | 93.2
- isopropyl: CC(C)CCCCC(F)(F)F | [CH2]CCC(C)C + [CH2]C(F)(F)F | 93.2
- nitro: O=[N+]([O-])CCCCC(F)(F)F | [CH2]CC[N+](=O)[O-] + [CH2]C(F)(F)F | 92.7
- cyano: N#CCCCCC(F)(F)F | [CH2]CCC#N + [CH2]C(F)(F)F | 92.6
- vinyl: C=CCCCCC(F)(F)F | [CH2]CCC=C + [CH2]C(F)(F)F | 93.2
- carbamoyl: NC(=O)CCCCC(F)(F)F | [CH2]CCC(N)=O + [CH2]C(F)(F)F | 93.5
- cyclopropyl: FC(F)(F)CCCCC1CC1 | [CH2]C(F)(F)F + [CH2]CCC1CC1 | 93.2
- ethyl: CCCCCCC(F)(F)F | [CH2]CCCC + [CH2]C(F)(F)F | 93.2
- mercapto: FC(F)(F)CCCCS | [CH2]C(F)(F)F + [CH2]CCS | 92.7
- fluoro: FCCCCC(F)(F)F | [CH2]CCF + [CH2]C(F)(F)F | 92.9
- bromo: FC(F)(F)CCCCBr | [CH2]C(F)(F)F + [CH2]CCBr | 92.9
- amino: NCCCCC(F)(F)F | [CH2]CCN + [CH2]C(F)(F)F | 93.0
- methoxy: COCCCCC(F)(F)F | [CH2]CCOC + [CH2]C(F)(F)F | 93.3
- tert-butyl: CC(C)(C)CCCCC(F)(F)F | [CH2]CCC(C)(C)C + [CH2]C(F)(F)F | 93.3
- methylthio: CSCCCCC(F)(F)F | [CH2]CCSC + [CH2]C(F)(F)F | 92.8
- phenyl: FC(F)(F)CCCCc1ccccc1 | [CH2]C(F)(F)F + [CH2]CCc1ccccc1 | 93.2
- carboxy: O=C(O)CCCCC(F)(F)F | [CH2]CCC(=O)O + [CH2]C(F)(F)F | 93.2
- methyl: CCCCCC(F)(F)F | [CH2]CCC + [CH2]C(F)(F)F | 93.1
- acetoxy: CC(=O)OCCCCC(F)(F)F | [CH2]CCOC(C)=O + [CH2]C(F)(F)F | 93.1
- dimethylamino: CN(C)CCCCC(F)(F)F | [CH2]CCN(C)C + [CH2]C(F)(F)F | 93.3
- hydroxy: OCCCCC(F)(F)F | [CH2]CCO + [CH2]C(F)(F)F | 93.2
- benzyl: FC(F)(F)CCCCCc1ccccc1 | [CH2]C(F)(F)F + [CH2]CCCc1ccccc1 | 93.1
- acetamido: CC(=O)NCCCCC(F)(F)F | [CH2]CCNC(C)=O + [CH2]C(F)(F)F | 93.5
- formyl: O=CCCCCC(F)(F)F | [CH2]CCC=O + [CH2]C(F)(F)F | 93.0
- aminomethyl: NCCCCCC(F)(F)F | [CH2]CCCN + [CH2]C(F)(F)F | 93.1
- trifluoromethyl: FC(F)(F)CCCCC(F)(F)F | [CH2]C(F)(F)F + [CH2]CCC(F)(F)F | 92.8
- chloro: FC(F)(F)CCCCCl | [CH2]C(F)(F)F + [CH2]CCCl | 92.9

Deprotonation enthalpy

substituent: molecule | product | deprotonation enthalpy (kcal/mol)
- amino: CC(=O)NCC(=O)Nc1cccc(N)c1 | CC(=O)NCC(=O)[N-]c1cccc(N)c1 | 340.7
- ethynyl: C#Cc1cccc(NC(=O)CNC(C)=O)c1 | C#Cc1cccc([N-]C(=O)CNC(C)=O)c1 | 336.3
- methylsulfonyl: CC(=O)NCC(=O)Nc1cccc(S(C)(=O)=O)c1 | CC(=O)NCC(=O)[N-]c1cccc(S(C)(=O)=O)c1 | 331.0
- chloro: CC(=O)NCC(=O)Nc1cccc(Cl)c1 | CC(=O)NCC(=O)[N-]c1cccc(Cl)c1 | 334.9
- hydroxymethyl: CC(=O)NCC(=O)Nc1cccc(CO)c1 | CC(=O)NCC(=O)[N-]c1cccc(CO)c1 | 336.9
- vinyl: C=Cc1cccc(NC(=O)CNC(C)=O)c1 | C=Cc1cccc([N-]C(=O)CNC(C)=O)c1 | 338.0
- methyl: CC(=O)NCC(=O)Nc1cccc(C)c1 | CC(=O)NCC(=O)[N-]c1cccc(C)c1 | 340.0
- formyl: CC(=O)NCC(=O)Nc1cccc(C=O)c1 | CC(=O)NCC(=O)[N-]c1cccc(C=O)c1 | 333.0
- isopropyl: CC(=O)NCC(=O)Nc1cccc(C(C)C)c1 | CC(=O)NCC(=O)[N-]c1cccc(C(C)C)c1 | 339.9
- methoxycarbonyl: COC(=O)c1cccc(NC(=O)CNC(C)=O)c1 | COC(=O)c1cccc([N-]C(=O)CNC(C)=O)c1 | 335.7
- acetyl: CC(=O)NCC(=O)Nc1cccc(C(C)=O)c1 | CC(=O)NCC(=O)[N-]c1cccc(C(C)=O)c1 | 334.0
- bromo: CC(=O)NCC(=O)Nc1cccc(Br)c1 | CC(=O)NCC(=O)[N-]c1cccc(Br)c1 | 334.4
- cyano: CC(=O)NCC(=O)Nc1cccc(C#N)c1 | CC(=O)NCC(=O)[N-]c1cccc(C#N)c1 | 330.5
- aminomethyl: CC(=O)NCC(=O)Nc1cccc(CN)c1 | CC(=O)NCC(=O)[N-]c1cccc(CN)c1 | 337.8
- carboxy: CC(=O)NCC(=O)Nc1cccc(C(=O)O)c1 | CC(=O)NCC(=O)[N-]c1cccc(C(=O)O)c1 | 334.3
- carbamoyl: CC(=O)NCC(=O)Nc1cccc(C(N)=O)c1 | CC(=O)NCC(=O)[N-]c1cccc(C(N)=O)c1 | 333.7
- hydroxy: CC(=O)NCC(=O)Nc1cccc(O)c1 | CC(=O)NCC(=O)[N-]c1cccc(O)c1 | 340.2
- acetoxy: CC(=O)NCC(=O)Nc1cccc(OC(C)=O)c1 | CC(=O)NCC(=O)[N-]c1cccc(OC(C)=O)c1 | 336.6
- trifluoromethyl: CC(=O)NCC(=O)Nc1cccc(C(F)(F)F)c1 | CC(=O)NCC(=O)[N-]c1cccc(C(F)(F)F)c1 | 333.1
- acetamido: CC(=O)NCC(=O)Nc1cccc(NC(C)=O)c1 | CC(=O)NCC(=O)[N-]c1cccc(NC(C)=O)c1 | 336.1
- dimethylamino: CC(=O)NCC(=O)Nc1cccc(N(C)C)c1 | CC(=O)NCC(=O)[N-]c1cccc(N(C)C)c1 | 340.6
- cyclopropyl: CC(=O)NCC(=O)Nc1cccc(C2CC2)c1 | CC(=O)NCC(=O)[N-]c1cccc(C2CC2)c1 | 340.5
- tert-butyl: CC(=O)NCC(=O)Nc1cccc(C(C)(C)C)c1 | CC(=O)NCC(=O)[N-]c1cccc(C(C)(C)C)c1 | 339.4
- methoxy: COc1cccc(NC(=O)CNC(C)=O)c1 | COc1cccc([N-]C(=O)CNC(C)=O)c1 | 338.8
- H: CC(=O)NCC(=O)Nc1ccccc1 | CC(=O)NCC(=O)[N-]c1ccccc1 | 339.5
- methylthio: CSc1cccc(NC(=O)CNC(C)=O)c1 | CSc1cccc([N-]C(=O)CNC(C)=O)c1 | 337.1
- nitro: CC(=O)NCC(=O)Nc1cccc([N+](=O)[O-])c1 | CC(=O)NCC(=O)[N-]c1cccc([N+](=O)[O-])c1 | 330.7
- mercapto: CC(=O)NCC(=O)Nc1cccc(S)c1 | CC(=O)NCC(=O)[N-]c1cccc(S)c1 | 336.3
- fluoro: CC(=O)NCC(=O)Nc1cccc(F)c1 | CC(=O)NCC(=O)[N-]c1cccc(F)c1 | 336.0
- ethyl: CCc1cccc(NC(=O)CNC(C)=O)c1 | CCc1cccc([N-]C(=O)CNC(C)=O)c1 | 339.7

Proton affinity

substituent: molecule | product | proton affinity (kcal/mol)
- 2-hydroxyethyl: NC(CCO)C(=O)NCO | NC(CCO)C(=[OH+])NCO | 222.2
- aminomethyl: NCC(N)C(=O)NCO | NCC(N)C(=[OH+])NCO | 225.8
- mercapto: NC(S)C(=O)NCO | NC(S)C(=[OH+])NCO | 212.2
- cyclopropyl: NC(C(=O)NCO)C1CC1 | NC(C(=[OH+])NCO)C1CC1 | 218.8
- hydroxy: NC(O)C(=O)NCO | NC(O)C(=[OH+])NCO | 210.3
- acetoxy: CC(=O)OC(N)C(=O)NCO | CC(=O)OC(N)C(=[OH+])NCO | 216.0
- chloro: NC(Cl)C(=O)NCO | NC(Cl)C(=[OH+])NCO | 206.9
- tert-butyl: CC(C)(C)C(N)C(=O)NCO | CC(C)(C)C(N)C(=[OH+])NCO | 219.2
- methyl: CC(N)C(=O)NCO | CC(N)C(=[OH+])NCO | 216.5
- vinyl: C=CC(N)C(=O)NCO | C=CC(N)C(=[OH+])NCO | 216.9
- fluoro: NC(F)C(=O)NCO | NC(F)C(=[OH+])NCO | 207.9
- carboxy: NC(C(=O)O)C(=O)NCO | NC(C(=O)O)C(=[OH+])NCO | 210.2
- dimethylamino: CN(C)C(N)C(=O)NCO | CN(C)C(N)C(=[OH+])NCO | 219.2
- isopropyl: CC(C)C(N)C(=O)NCO | CC(C)C(N)C(=[OH+])NCO | 218.2
- acetyl: CC(=O)C(N)C(=O)NCO | CC(=O)C(N)C(=[OH+])NCO | 213.0
- methylthio: CSC(N)C(=O)NCO | CSC(N)C(=[OH+])NCO | 215.6
- hydroxymethyl: NC(CO)C(=O)NCO | NC(CO)C(=[OH+])NCO | 217.4
- amino: NC(N)C(=O)NCO | NC(N)C(=[OH+])NCO | 216.1
- H: NCC(=O)NCO | NCC(=[OH+])NCO | 215.0
- ethyl: CCC(N)C(=O)NCO | CCC(N)C(=[OH+])NCO | 217.8
- trifluoromethyl: NC(C(=O)NCO)C(F)(F)F | NC(C(=[OH+])NCO)C(F)(F)F | 208.5
- acetamido: CC(=O)NC(N)C(=O)NCO | CC(=O)NC(N)C(=[OH+])NCO | 217.6
- formyl: NC(C=O)C(=O)NCO | NC(C=O)C(=[OH+])NCO | 209.0
- cyano: N#CC(N)C(=O)NCO | N#CC(N)C(=[OH+])NCO | 204.3
- carbamoyl: NC(=O)C(N)C(=O)NCO | NC(=O)C(N)C(=[OH+])NCO | 213.9
- phenyl: NC(C(=O)NCO)c1ccccc1 | NC(C(=[OH+])NCO)c1ccccc1 | 219.7
- ethynyl: C#CC(N)C(=O)NCO | C#CC(N)C(=[OH+])NCO | 214.7
- methoxy: COC(N)C(=O)NCO | COC(N)C(=[OH+])NCO | 216.0
- methoxycarbonyl: COC(=O)C(N)C(=O)NCO | COC(=O)C(N)C(=[OH+])NCO | 217.0
- nitro: NC(C(=O)NCO)[N+](=O)[O-] | NC(C(=[OH+])NCO)[N+](=O)[O-] | 203.3
- methylsulfonyl: CS(=O)(=O)C(N)C(=O)NCO | CS(=O)(=O)C(N)C(=[OH+])NCO | 209.9
- benzyl: NC(Cc1ccccc1)C(=O)NCO | NC(Cc1ccccc1)C(=[OH+])NCO | 219.9
- bromo: NC(Br)C(=O)NCO | NC(Br)C(=[OH+])NCO | 207.6